# Bond dissociation enthalpy by substituent, calculated (gas phase, 298.15 K, from a machine-learned potential, ±2 kJ/mol)

substituent	molecule	product	bond dissociation enthalpy (kJ/mol)
hydroxymethyl	NC(=O)CNC(=O)NCCO	NC(=O)CNC(=O)[N]CCO + [H]	427.1
cyclopropyl	NC(=O)CNC(=O)NCC1CC1	NC(=O)CNC(=O)[N]CC1CC1 + [H]	432.2
carbamoyl	NC(=O)CNC(=O)NCC(N)=O	NC(=O)C[N]C(=O)NCC(N)=O + [H]	432.4
amino	NCNC(=O)NCC(N)=O	NC[N]C(=O)NCC(N)=O + [H]	435.7
hydroxy	NC(=O)CNC(=O)NCO	NC(=O)CNC(=O)[N]CO + [H]	438.4
formyl	NC(=O)CNC(=O)NCC=O	NC(=O)CNC(=O)[N]CC=O + [H]	439.4
methylsulfonyl	CS(=O)(=O)CNC(=O)NCC(N)=O	CS(=O)(=O)C[N]C(=O)NCC(N)=O + [H]	444.3
acetoxy	CC(=O)OCNC(=O)NCC(N)=O	CC(=O)OC[N]C(=O)NCC(N)=O + [H]	445.9